Computed bond strengths of CSC(=O)CC=O (gas phase, 298.15 K, from a machine-learned potential, ±1.8 kJ/mol)

| bond | radicals formed | bond dissociation enthalpy (kJ/mol) |
| --- | --- | --- |
| C-C | CS[C]=O + [CH2]C=O | 310 |
| C-S | C[S] + O=[C]CC=O | 317 |
| C-C | [CH2]C(=O)SC + formyl radical ([CH]=O) | 321 |
| C-S | methyl radical ([CH3]) + O=CCC(=O)[S] | 329 |
| C-H | CSC(=O)C[C]=O + hydrogen atom ([H]) | 377 |
| C-H | CSC(=O)[CH]C=O + hydrogen atom ([H]) | 377 |
| C-H | [CH2]SC(=O)CC=O + hydrogen atom ([H]) | 401 |